Distorted molecules: calculated positions (Å), displacements from the relaxed shape (Å), forces (eV/Å, ±0.009) and work on the way back, half of force times distance (eV); atoms in the order of the SMILES, hydrogens last

COC[C@@H](C=O)SC

atom x y z dx dy dz Fx Fy Fz work
C1 -0.689 0.722 2.580 0.048 -0.003 0.000 -0.862 -1.664 -0.031 0.018
O2 -1.072 0.589 1.237 0.003 -0.031 0.021 1.072 0.528 -0.357 0.010
C3 0.071 0.751 0.432 0.011 0.019 0.034 -0.714 -1.943 -1.509 0.048
C4 -0.338 0.560 -1.032 0.028 -0.018 0.013 -2.400 1.851 0.508 0.047
C5 0.775 0.844 -1.974 0.004 0.068 0.035 -1.224 -1.588 -1.532 0.083
O6 1.932 0.679 -1.729 -0.004 -0.022 -0.038 1.286 0.400 0.587 0.018
S7 -1.120 -1.058 -1.521 -0.044 -0.021 -0.038 1.524 0.378 0.829 0.053
C8 0.287 -2.147 -0.956 0.025 -0.014 0.021 0.214 1.066 -1.138 0.017
H9 -0.331 1.668 2.844 -0.062 -0.022 0.045 1.261 1.474 -0.014 0.056
H10 -0.058 -0.113 2.916 -0.007 -0.040 0.039 0.142 0.409 -0.152 0.012
H11 -1.603 0.670 3.094 0.055 0.033 -0.055 -1.228 -0.414 0.986 0.068
H12 0.809 -0.025 0.608 -0.004 -0.009 -0.053 0.268 -0.128 0.587 0.016
H13 0.568 1.689 0.528 0.037 -0.027 0.007 0.155 0.976 0.282 0.009
H14 -1.200 1.311 -1.228 -0.032 0.029 0.048 1.273 -1.128 0.099 0.034
H15 0.426 0.891 -3.031 -0.046 -0.037 0.028 0.147 0.580 0.169 0.012
H16 1.230 -1.727 -1.446 0.012 0.082 -0.062 -1.126 -0.640 1.036 0.065
H17 0.313 -2.187 0.145 -0.008 0.018 0.039 0.137 -0.081 -0.688 0.015
H18 0.074 -3.106 -1.426 0.058 0.005 -0.043 0.076 -0.080 0.338 0.005

Sum of the work: 0.586 eV. Energy above the relaxed shape: 0.593 eV

CC(=O)C[C@@H](CC=O)c1ccc(C(F)(F)F)cc1

atom x y z dx dy dz Fx Fy Fz work
C1 -1.577 2.522 2.307 0.026 -0.038 0.010 -1.069 2.208 0.253 0.055
C2 -1.556 1.192 1.701 0.019 0.009 0.011 -0.330 -1.265 -0.306 0.011
O3 -1.488 0.208 2.406 -0.025 0.024 0.041 0.109 -0.341 -0.208 0.010
C4 -1.702 1.083 0.185 0.010 -0.034 0.003 -0.562 1.295 0.612 0.024
C5 -1.390 -0.244 -0.403 -0.038 0.006 -0.008 1.890 -0.491 0.729 0.040
C6 -1.759 -0.335 -1.825 0.032 0.028 0.028 -0.549 -1.110 -2.290 0.056
C7 -3.237 -0.463 -2.026 0.044 -0.028 0.024 -1.950 0.558 -1.038 0.063
O8 -4.099 -0.420 -1.164 -0.006 -0.004 -0.007 1.040 -0.192 -0.279 0.002
C9 0.101 -0.522 -0.274 -0.026 0.002 -0.022 0.832 -0.964 1.274 0.026
C10 1.059 0.210 -0.973 -0.006 0.014 0.022 0.625 -0.241 -0.528 0.009
C11 2.443 -0.062 -0.849 0.019 -0.016 0.011 -1.186 0.196 -0.171 0.014
C12 2.873 -1.050 0.020 0.010 -0.029 -0.010 -0.608 0.678 0.172 0.014
C13 4.320 -1.296 0.135 -0.007 0.022 -0.011 0.756 -1.557 0.454 0.022
F14 5.061 -0.220 -0.065 -0.016 0.013 0.010 0.163 0.220 -0.393 0.002
F15 4.698 -2.263 -0.748 -0.020 -0.020 -0.003 0.081 0.639 0.036 0.007
F16 4.682 -1.786 1.339 0.032 0.000 -0.017 -0.295 0.200 -0.085 0.004
C17 1.954 -1.761 0.785 0.009 -0.015 0.005 -0.846 0.066 -0.313 0.005
C18 0.578 -1.525 0.632 -0.008 -0.032 -0.006 0.379 0.870 -0.748 0.013
H19 -0.691 3.088 2.011 -0.003 0.000 -0.014 0.053 -0.051 0.184 0.001
H20 -2.444 3.139 1.935 -0.006 0.003 0.037 0.741 -0.667 0.090 0.002
H21 -1.697 2.487 3.398 -0.022 -0.005 0.020 0.379 -0.196 -0.442 0.008
H22 -1.129 1.880 -0.280 -0.029 -0.025 -0.014 0.316 0.119 -0.107 0.005
H23 -2.737 1.341 -0.044 0.017 -0.020 0.001 -0.200 0.008 0.167 0.002
H24 -1.919 -0.999 0.163 -0.024 0.000 -0.019 -0.166 -0.219 0.076 -0.001
H25 -1.341 -1.273 -2.308 0.027 -0.013 0.008 -0.269 0.893 0.538 0.007
H26 -1.412 0.481 -2.508 0.013 0.008 -0.051 -0.142 -0.370 0.713 0.021
H27 -3.618 -0.530 -3.109 -0.008 -0.010 -0.008 0.777 -0.104 0.987 0.007
H28 0.751 0.939 -1.725 0.015 -0.022 -0.038 0.073 -0.040 0.350 0.006
H29 3.152 0.493 -1.446 0.011 -0.028 -0.010 0.001 0.025 0.047 0.001
H30 2.301 -2.502 1.480 0.012 -0.009 -0.001 0.034 -0.153 0.152 -0.001
H31 -0.130 -2.086 1.218 -0.001 -0.051 -0.024 -0.077 -0.013 0.073 0.001

Sum of the work: 0.434 eV. Energy above the relaxed shape: 0.431 eV

Nc1ccc([C@@H]2CC[C@@H]2CC(=O)O)cc1

atom x y z dx dy dz Fx Fy Fz work
N1 0.448 2.067 -3.832 0.025 0.028 0.011 -1.874 -1.808 0.361 0.047
C2 0.043 1.464 -2.610 -0.014 -0.008 0.007 0.940 2.361 -1.018 0.020
C3 0.216 2.181 -1.431 -0.022 0.009 -0.005 0.106 0.141 0.327 0.001
C4 -0.225 1.632 -0.233 -0.035 -0.002 -0.016 0.678 1.273 0.446 0.017
C5 -0.843 0.394 -0.174 -0.034 0.010 -0.021 0.208 -1.116 -0.418 0.005
C6 -1.218 -0.249 1.111 0.009 0.017 -0.025 -0.419 -0.729 1.272 0.024
C7 -1.424 0.648 2.376 -0.009 -0.025 0.024 0.006 1.655 -1.339 0.037
C8 -0.014 0.310 2.859 -0.010 0.018 0.010 -0.835 -1.944 1.091 0.008
C9 -0.053 -0.968 1.942 0.007 -0.022 0.011 0.174 1.954 -0.782 0.025
C10 1.210 -1.326 1.185 0.011 0.021 -0.016 -1.046 -0.962 0.673 0.021
C11 1.000 -2.537 0.339 0.012 -0.011 0.043 -1.661 -1.176 -1.954 0.046
O12 -0.050 -3.165 0.174 -0.015 -0.014 -0.002 1.807 1.077 0.756 0.022
O13 2.098 -2.844 -0.405 -0.009 -0.007 -0.013 0.119 0.806 1.008 0.010
C14 -0.986 -0.357 -1.369 -0.001 -0.052 -0.014 1.077 3.837 -0.304 0.098
C15 -0.587 0.273 -2.594 -0.021 0.049 -0.027 -1.237 -3.686 0.907 0.090
H16 1.154 2.724 -3.742 -0.017 0.013 0.035 1.465 1.193 0.142 0.002
H17 0.620 1.384 -4.547 0.008 0.021 0.018 0.168 0.111 -0.167 0.000
H18 0.701 3.165 -1.458 -0.005 0.017 -0.013 -0.230 -0.492 0.068 0.004
H19 -0.010 2.228 0.677 0.026 0.017 -0.009 -0.412 -0.585 -0.550 0.008
H20 -2.057 -0.917 0.929 0.001 0.022 -0.003 0.029 -0.085 -0.046 0.001
H21 -1.627 1.732 2.135 -0.012 0.010 -0.009 0.131 -1.037 0.415 0.008
H22 -2.217 0.279 3.008 -0.029 -0.016 -0.011 -0.092 -0.169 0.189 -0.002
H23 0.105 0.118 3.951 -0.024 0.001 0.036 0.059 0.223 -0.776 0.015
H24 0.715 0.985 2.517 -0.036 -0.018 0.005 0.898 0.961 -0.350 0.026
H25 -0.463 -1.788 2.479 0.000 0.015 0.009 -0.260 -0.771 0.290 0.004
H26 1.549 -0.522 0.566 -0.034 0.005 -0.026 0.298 0.441 -0.355 -0.001
H27 1.978 -1.610 1.874 -0.015 -0.002 -0.031 0.744 0.131 0.488 0.013
H28 1.877 -3.596 -0.941 -0.006 0.004 -0.002 -0.326 -0.603 -0.382 0.000
H29 -1.436 -1.290 -1.331 0.022 -0.011 0.007 -0.678 -1.583 -0.140 -0.001
H30 -0.739 -0.340 -3.492 -0.008 -0.013 -0.008 0.163 0.584 0.146 0.005

Sum of the work: 0.551 eV. Energy above the relaxed shape: 0.545 eV

COCCC(OC)(OC)P(C)C

atom x y z dx dy dz Fx Fy Fz work
C1 -2.534 3.200 -1.411 0.000 0.000 0.000 -0.008 0.003 0.042 0.000
O2 -1.224 2.757 -1.146 0.000 0.000 0.000 -0.009 0.015 -0.001 0.000
C3 -1.208 1.390 -0.794 0.000 0.000 0.000 0.010 -0.019 0.016 0.000
C4 0.237 0.998 -0.567 0.000 0.000 0.000 -0.020 0.035 -0.006 0.000
C5 0.427 -0.460 -0.163 0.000 0.000 0.000 -0.009 -0.056 0.006 0.000
O6 0.014 -1.194 -1.296 0.000 0.000 0.000 0.015 -0.025 -0.047 0.000
C7 0.018 -2.602 -1.144 0.000 0.000 0.000 0.004 0.009 0.020 0.000
O8 1.773 -0.742 0.158 0.000 0.000 0.000 -0.019 -0.004 0.016 0.000
C9 2.723 -0.418 -0.849 0.000 0.000 0.000 0.033 -0.018 -0.010 0.000
P10 -0.615 -0.884 1.368 0.000 0.000 0.000 -0.176 0.680 -0.043 0.000
C11 0.374 -2.215 2.161 0.000 0.000 0.000 0.085 0.322 0.197 0.000
C12 -0.128 0.604 2.429 -0.054 0.114 -0.035 4.079 -7.596 2.925 0.594
H13 -2.972 2.657 -2.254 0.000 0.000 0.000 -0.004 -0.011 -0.015 0.000
H14 -3.181 3.066 -0.538 0.000 0.000 0.000 0.021 0.009 -0.023 0.000
H15 -2.479 4.257 -1.655 0.000 0.000 0.000 0.004 -0.005 -0.002 0.000
H16 -1.642 0.782 -1.593 0.000 0.000 0.000 -0.011 -0.010 -0.012 0.000
H17 -1.815 1.232 0.106 0.000 0.000 0.000 -0.001 0.003 -0.007 0.000
H18 0.776 1.163 -1.500 0.000 0.000 0.000 0.004 -0.004 0.000 0.000
H19 0.678 1.644 0.192 0.000 0.000 0.000 0.004 -0.008 -0.013 0.000
H20 0.979 -2.958 -0.770 0.000 0.000 0.000 -0.009 0.003 -0.009 0.000
H21 -0.779 -2.926 -0.470 0.000 0.000 0.000 0.004 0.007 -0.009 0.000
H22 -0.165 -3.018 -2.131 0.000 0.000 0.000 0.003 0.004 0.000 0.000
H23 2.386 -0.754 -1.830 0.000 0.000 0.000 0.000 0.003 0.004 0.000
H24 2.922 0.653 -0.879 0.000 0.000 0.000 0.000 0.001 -0.002 0.000
H25 3.636 -0.943 -0.581 0.000 0.000 0.000 -0.017 0.013 -0.002 0.000
H26 -0.019 -2.343 3.170 0.000 0.000 0.000 0.016 -0.021 0.013 0.000
H27 0.255 -3.158 1.633 0.000 0.000 0.000 -0.048 0.054 -0.045 0.000
H28 1.430 -1.959 2.209 0.000 0.000 0.000 0.025 -0.025 0.015 0.000
H29 -0.533 1.432 2.168 0.000 0.000 0.000 -2.596 5.378 -1.623 0.000
H30 1.011 0.598 2.465 0.000 0.000 0.000 -1.373 0.489 -0.249 0.000
H31 -0.407 0.258 3.475 0.000 0.000 0.000 -0.006 0.769 -1.136 0.000

Sum of the work: 0.594 eV. Energy above the relaxed shape: 0.535 eV